# Calculated vibrations (gas phase, harmonic)

## FC[C@@H]1C[C@@H]1C(F)F, C5H7F3

Frequencies (harmonic, cm-1): 59, 62, 190, 220, 261, 355, 425, 486, 602, 661, 800, 852, 903, 946, 1010, 1044, 1056, 1076, 1081, 1120, 1141, 1182, 1199, 1247, 1294, 1372, 1390, 1417, 1445, 1458, 1516, 1525, 3079, 3111, 3144, 3160, 3177, 3190, 3254
Zero-point energy: 73.6 kcal/mol
Entropy at 298.15 K (vibrations below 60 cm^-1 counted as 60): 369.8 J/(mol K)
Rotational constants (GHz): 3.133, 1.462, 1.222

## FC[C@@H]1C[C@H]1CF, C5H8F2

Frequencies (harmonic, cm-1): 74, 126, 144, 203, 347, 381, 461, 504, 819, 877, 887, 917, 999, 1024, 1054, 1061, 1074, 1101, 1118, 1206, 1210, 1227, 1278, 1302, 1349, 1397, 1430, 1469, 1518, 1518, 1522, 3052, 3053, 3106, 3109, 3150, 3168, 3175, 3240
Zero-point energy: 78.1 kcal/mol
Entropy at 298.15 K (vibrations below 60 cm^-1 counted as 60): 355.3 J/(mol K)
Rotational constants (GHz): 5.966, 1.268, 1.121

## FC[C@@H]1C[C@@H]1Cl, C4H6ClF

Frequencies (harmonic, cm-1): 80, 192, 248, 340, 424, 527, 682, 820, 841, 924, 981, 1055, 1065, 1074, 1105, 1133, 1190, 1225, 1290, 1327, 1385, 1452, 1496, 1515, 3066, 3121, 3148, 3174, 3214, 3243
Zero-point energy: 59.1 kcal/mol
Entropy at 298.15 K (vibrations below 60 cm^-1 counted as 60): 332.6 J/(mol K)
Rotational constants (GHz): 4.019, 2.166, 1.583

## FC[C@@H]1C[C@@H]1F, C4H6F2

Frequencies (harmonic, cm-1): 92, 193, 264, 388, 462, 587, 784, 837, 859, 977, 1020, 1054, 1065, 1089, 1134, 1172, 1195, 1235, 1293, 1371, 1411, 1450, 1504, 1518, 3067, 3123, 3152, 3182, 3207, 3248
Zero-point energy: 59.9 kcal/mol
Entropy at 298.15 K (vibrations below 60 cm^-1 counted as 60): 322.6 J/(mol K)
Rotational constants (GHz): 5.879, 2.683, 2.131

## FC[C@@H]1C[C@H]1F, C4H6F2

Frequencies (harmonic, cm-1): 100, 167, 274, 393, 435, 497, 810, 831, 906, 981, 1018, 1038, 1071, 1108, 1109, 1192, 1200, 1235, 1285, 1349, 1406, 1450, 1512, 1521, 3051, 3106, 3153, 3190, 3194, 3252
Zero-point energy: 59.8 kcal/mol
Entropy at 298.15 K (vibrations below 60 cm^-1 counted as 60): 324.5 J/(mol K)
Rotational constants (GHz): 6.966, 2.191, 1.813

## FC[C@@H]1C[C@H]1c1ccc(C(F)(F)F)cc1, C11H10F4

Frequencies (harmonic, cm-1): 9, 36, 57, 87, 112, 150, 175, 211, 274, 286, 362, 395, 406, 412, 449, 490, 541, 585, 609, 622, 646, 746, 753, 804, 844, 852, 874, 903, 921, 945, 976, 990, 1034, 1044, 1058, 1070, 1094, 1102, 1113, 1135, 1175, 1204, 1204, 1210, 1216, 1245, 1289, 1326, 1345, 1359, 1361, 1414, 1446, 1463, 1512, 1518, 1566, 1628, 1670, 3050, 3106, 3146, 3159, 3172, 3181, 3183, 3210, 3210, 3239
Zero-point energy: 118.6 kcal/mol
Entropy at 298.15 K (vibrations below 60 cm^-1 counted as 60): 484.0 J/(mol K)
Rotational constants (GHz): 1.917, 0.209, 0.204